**Conformers, calculated (isolated molecules, atoms numbered as in the SMILES, hydrogens last, machine-learned potential, ±0.4 kJ/mol)**

**O=C1CC[C@@H](CO)C[C@@H]1CO**

{"conformer": "1", "shape": "C4-C5-C6-O7 -178°; C5-C6-O7-H19 177°; C8-C9-C10-O11 -62°; C9-C10-O11-H25 -68°; hydrogen bond O11-H···O1 2.15 Å", "relative_energy_kj_per_mol": 0.00}
{"conformer": "2", "shape": "C4-C5-C6-O7 67°; C5-C6-O7-H19 179°; C8-C9-C10-O11 174°; C9-C10-O11-H25 61°; hydrogen bond O11-H···O1 2.07 Å", "relative_energy_kj_per_mol": 6.03}
{"conformer": "3", "shape": "C4-C5-C6-O7 -171°; C5-C6-O7-H19 -177°; C8-C9-C10-O11 173°; C9-C10-O11-H25 61°; hydrogen bond O11-H···O1 2.07 Å", "relative_energy_kj_per_mol": 6.49}
{"conformer": "4", "shape": "C4-C5-C6-O7 -175°; C5-C6-O7-H19 -69°; C8-C9-C10-O11 63°; C9-C10-O11-H25 179°", "relative_energy_kj_per_mol": 9.67}
{"conformer": "5", "shape": "C4-C5-C6-O7 -55°; C5-C6-O7-H19 -179°; C8-C9-C10-O11 -63°; C9-C10-O11-H25 -72°; hydrogen bond O11-H···O1 2.24 Å", "relative_energy_kj_per_mol": 9.74}

**O=C1CC[C@@H](CO)C[C@H]1CO**

{"conformer": "1", "shape": "C4-C5-C6-O7 -61°; C5-C6-O7-H19 -179°; C8-C9-C10-O11 -175°; C9-C10-O11-H25 -66°; hydrogen bond O11-H···O1 2.13 Å", "relative_energy_kj_per_mol": 0.00}
{"conformer": "2", "shape": "C4-C5-C6-O7 -61°; C5-C6-O7-H19 -70°; C8-C9-C10-O11 62°; C9-C10-O11-H25 68°; hydrogen bond O11-H···O1 2.16 Å", "relative_energy_kj_per_mol": 2.05}

**O=C1CC[C@@H](CO)C[C@@H]1Cc1ccccc1**

{"conformer": "1", "shape": "C4-C5-C6-O7 -58°; C5-C6-O7-H24 -179°; C8-C9-C10-C11 64°; C9-C10-C11-C12 -103°", "relative_energy_kj_per_mol": 0.00}
{"conformer": "2", "shape": "C4-C5-C6-O7 -59°; C5-C6-O7-H24 -70°; C8-C9-C10-C11 61°; C9-C10-C11-C12 71°", "relative_energy_kj_per_mol": 1.69}
{"conformer": "3", "shape": "C4-C5-C6-O7 -59°; C5-C6-O7-H24 180°; C8-C9-C10-C11 161°; C9-C10-C11-C12 -84°", "relative_energy_kj_per_mol": 2.36}
{"conformer": "4", "shape": "C4-C5-C6-O7 -62°; C5-C6-O7-H24 71°; C8-C9-C10-C11 63°; C9-C10-C11-C12 71°", "relative_energy_kj_per_mol": 3.36}
{"conformer": "5", "shape": "C4-C5-C6-O7 -179°; C5-C6-O7-H24 178°; C8-C9-C10-C11 -49°; C9-C10-C11-C12 96°", "relative_energy_kj_per_mol": 4.00}

**O=C1CC[C@@H](CO)C[C@H]1Cl**

{"conformer": "1", "shape": "C4-C5-C6-O7 -61°; C5-C6-O7-H18 -180°", "relative_energy_kj_per_mol": 0.00}
{"conformer": "2", "shape": "C4-C5-C6-O7 -175°; C5-C6-O7-H18 -178°", "relative_energy_kj_per_mol": 0.40}
{"conformer": "3", "shape": "C4-C5-C6-O7 62°; C5-C6-O7-H18 179°", "relative_energy_kj_per_mol": 1.56}
{"conformer": "4", "shape": "C4-C5-C6-O7 60°; C5-C6-O7-H18 78°", "relative_energy_kj_per_mol": 3.15}
{"conformer": "5", "shape": "C4-C5-C6-O7 -66°; C5-C6-O7-H18 175°", "relative_energy_kj_per_mol": 4.42}

**O=C1CC[C@@H](CO)C[C@@H]1O**

{"conformer": "1", "shape": "C4-C5-C6-O7 -59°; C5-C6-O7-H18 -178°; C8-C9-O10-H22 -125°; hydrogen bond O10-H···O1 2.02 Å", "relative_energy_kj_per_mol": 0.00}
{"conformer": "2", "shape": "C4-C5-C6-O7 62°; C5-C6-O7-H18 177°; C8-C9-O10-H22 -123°; hydrogen bond O10-H···O1 2.02 Å", "relative_energy_kj_per_mol": 1.15}
{"conformer": "3", "shape": "C4-C5-C6-O7 -64°; C5-C6-O7-H18 74°; C8-C9-O10-H22 -125°; hydrogen bond O10-H···O1 2.03 Å", "relative_energy_kj_per_mol": 4.38}
{"conformer": "4", "shape": "C4-C5-C6-O7 66°; C5-C6-O7-H18 176°; C8-C9-O10-H22 -130°; hydrogen bond O10-H···O1 2.04 Å", "relative_energy_kj_per_mol": 9.42}
{"conformer": "5", "shape": "C4-C5-C6-O7 62°; C5-C6-O7-H18 179°; C8-C9-O10-H22 171°", "relative_energy_kj_per_mol": 12.09}